Enthalpies of isomers (computed, gas phase, 298.15 K)

**C15H21F3N4O2 (±0.3 kcal/mol)**

isomer,ΔH relative to the lowest isomer listed (kcal/mol)
CC(=O)N[C@@]1(N)Cc2cc(NC(C)(C)C)cnc2[C@H]1OC(F)(F)F,0.0
CC(=O)N[C@@]1(N)Cc2cc(NC(C)(C)C)cnc2[C@@H]1OC(F)(F)F,0.4

**C10H12O3 (±0.6 kcal/mol)**

isomer,ΔH relative to the lowest isomer listed (kcal/mol)
C#CCC(=O)OC(=O)CC1CCC1,36.2
C#CCCC(=O)OC(=O)CCC=C,30.9
CC(=O)CCC(=O)Cc1ccco1,0.0
C#CCCC(=O)OC(=O)CC1CC1,37.0

**C19H28N4S (±0.3 kcal/mol)**

isomer,ΔH relative to the lowest isomer listed (kcal/mol)
S[C@@H](CC1C[C@H]2CCCCC[C@@H]2C1)C1(/N=N/c2cnccn2)CC1,0.1
S[C@@H](CC1C[C@@H]2CCCCC[C@H]2C1)C1(/N=N/c2cnccn2)CC1,0.0
S[C@@H](C[C@@H]1C[C@H]2CCCCC[C@H]2C1)C1(/N=N/c2cnccn2)CC1,0.7

**C12H19F3O (±0.3 kcal/mol)**

isomer,ΔH relative to the lowest isomer listed (kcal/mol)
O[C@@H]1CCCC[C@@H]2CCC[C@H]2[C@@H]1C(F)(F)F,0.9
O[C@@H]1CCCC[C@@H]2CCC[C@@H]2[C@H]1C(F)(F)F,1.6
O[C@@H]1CCCC[C@@H]2CCC[C@@H]2[C@@H]1C(F)(F)F,2.3
O[C@@H]1CCCC[C@@H]2CCC[C@H]2[C@H]1C(F)(F)F,0.0

**C6H11NO (±0.18 kcal/mol)**

isomer,ΔH relative to the lowest isomer listed (kcal/mol)
CC/C=C\CC(N)=O,1.1
CC/C=C/CC(N)=O,0.0

**C7H13NS (±0.19 kcal/mol)**

isomer,ΔH relative to the lowest isomer listed (kcal/mol)
C/N=C(\S)CC1CCC1,0.0
C/N=C(/S)CC1CCC1,3.4